**Conformers (calculated, isolated molecules, atoms numbered as in the SMILES, hydrogens last, from a machine-learned potential, ±0.4 kJ/mol)**

**CC(=O)O/N=C(/C(C)C)[C@@H]1C[C@H]1O**

{"conformer": "1", "shape": "C1-C2-O4-N5 -1°; C2-O4-N5-C6 178°; N5-C6-C7-C8 25°; N5-C6-C10-C11 168°; C11-C12-O13-H28 141°", "relative_energy_kj_per_mol": 0.00}
{"conformer": "2", "shape": "C1-C2-O4-N5 -2°; C2-O4-N5-C6 -180°; N5-C6-C7-C8 132°; N5-C6-C10-C11 144°; C11-C12-O13-H28 143°", "relative_energy_kj_per_mol": 2.59}

**CC(=O)O/N=C(\C(C)C)[C@@H]1C[C@@H]1O**

{"conformer": "1", "shape": "C1-C2-O4-N5 -170°; C2-O4-N5-C6 -133°; N5-C6-C7-C8 -120°; N5-C6-C10-C11 11°; C11-C12-O13-H28 -34°; hydrogen bond O13-H···N5 2.15 Å", "relative_energy_kj_per_mol": 0.00}
{"conformer": "2", "shape": "C1-C2-O4-N5 -174°; C2-O4-N5-C6 -136°; N5-C6-C7-C8 -119°; N5-C6-C10-C11 16°; C11-C12-O13-H28 -36°; hydrogen bond O13-H···N5 2.10 Å", "relative_energy_kj_per_mol": 0.49}
{"conformer": "3", "shape": "C1-C2-O4-N5 -172°; C2-O4-N5-C6 -125°; N5-C6-C7-C8 66°; N5-C6-C10-C11 5°; C11-C12-O13-H28 -33°; hydrogen bond O13-H···O3 2.23 Å; hydrogen bond O13-H···N5 2.23 Å", "relative_energy_kj_per_mol": 5.96}
{"conformer": "4", "shape": "C1-C2-O4-N5 176°; C2-O4-N5-C6 169°; N5-C6-C7-C8 153°; N5-C6-C10-C11 104°; C11-C12-O13-H28 -109°; hydrogen bond O13-H···N5 2.03 Å", "relative_energy_kj_per_mol": 6.73}
{"conformer": "5", "shape": "C1-C2-O4-N5 -1°; C2-O4-N5-C6 -180°; N5-C6-C7-C8 154°; N5-C6-C10-C11 96°; C11-C12-O13-H28 -94°; hydrogen bond O13-H···N5 1.96 Å", "relative_energy_kj_per_mol": 9.85}

**CC(=O)O/N=C(\C(C)C)[C@@H]1C[C@H]1O**

{"conformer": "1", "shape": "C1-C2-O4-N5 0°; C2-O4-N5-C6 179°; N5-C6-C7-C8 141°; N5-C6-C10-C11 -2°; C11-C12-O13-H28 152°", "relative_energy_kj_per_mol": 0.00}
{"conformer": "2", "shape": "C1-C2-O4-N5 -2°; C2-O4-N5-C6 177°; N5-C6-C7-C8 -154°; N5-C6-C10-C11 -8°; C11-C12-O13-H28 -75°", "relative_energy_kj_per_mol": 0.82}
{"conformer": "3", "shape": "C1-C2-O4-N5 -179°; C2-O4-N5-C6 -177°; N5-C6-C7-C8 -98°; N5-C6-C10-C11 -3°; C11-C12-O13-H28 -74°", "relative_energy_kj_per_mol": 1.42}
{"conformer": "4", "shape": "C1-C2-O4-N5 1°; C2-O4-N5-C6 -178°; N5-C6-C7-C8 -143°; N5-C6-C10-C11 69°; C11-C12-O13-H28 -78°", "relative_energy_kj_per_mol": 3.97}
{"conformer": "5", "shape": "C1-C2-O4-N5 -179°; C2-O4-N5-C6 -177°; N5-C6-C7-C8 -90°; N5-C6-C10-C11 56°; C11-C12-O13-H28 154°", "relative_energy_kj_per_mol": 5.41}

**CC(=O)ON[C@@H](c1nnno1)P(C)C**

{"conformer": "1", "shape": "C1-C2-O4-N5 -178°; C2-O4-N5-C6 89°; O4-N5-C6-C7 66°; N5-C6-C7-N8 -154°; N5-C6-P12-C13 170°", "relative_energy_kj_per_mol": 0.00}
{"conformer": "2", "shape": "C1-C2-O4-N5 -176°; C2-O4-N5-C6 -137°; O4-N5-C6-C7 59°; N5-C6-C7-N8 36°; N5-C6-P12-C13 -44°; hydrogen bond N5-H···O3 2.01 Å", "relative_energy_kj_per_mol": 3.09}
{"conformer": "3", "shape": "C1-C2-O4-N5 180°; C2-O4-N5-C6 -137°; O4-N5-C6-C7 59°; N5-C6-C7-N8 31°; N5-C6-P12-C13 80°; hydrogen bond N5-H···O3 2.04 Å", "relative_energy_kj_per_mol": 5.29}
{"conformer": "4", "shape": "C1-C2-O4-N5 172°; C2-O4-N5-C6 86°; O4-N5-C6-C7 62°; N5-C6-C7-N8 37°; N5-C6-P12-C13 -177°", "relative_energy_kj_per_mol": 6.34}
{"conformer": "5", "shape": "C1-C2-O4-N5 -178°; C2-O4-N5-C6 89°; O4-N5-C6-C7 65°; N5-C6-C7-N8 35°; N5-C6-P12-C13 -180°", "relative_energy_kj_per_mol": 7.13}

**CC(=O)ON[C@@H]1C[C@@H]2S[C@H](NN)CC[C@@H]21**

{"conformer": "1", "shape": "C1-C2-O4-N5 178°; C2-O4-N5-C6 -95°; O4-N5-C6-C7 -74°; S9-C10-N11-N12 59°; C10-N11-N12-H26 86°; hydrogen bond N5-H···O3 2.05 Å", "relative_energy_kj_per_mol": 0.00}
{"conformer": "2", "shape": "C1-C2-O4-N5 -178°; C2-O4-N5-C6 -129°; O4-N5-C6-C7 179°; S9-C10-N11-N12 67°; C10-N11-N12-H26 161°; hydrogen bond N5-H···O3 2.03 Å", "relative_energy_kj_per_mol": 0.33}
{"conformer": "3", "shape": "C1-C2-O4-N5 177°; C2-O4-N5-C6 102°; O4-N5-C6-C7 -179°; S9-C10-N11-N12 67°; C10-N11-N12-H26 160°; hydrogen bond N5-H···O3 2.03 Å", "relative_energy_kj_per_mol": 1.14}
{"conformer": "4", "shape": "C1-C2-O4-N5 178°; C2-O4-N5-C6 -95°; O4-N5-C6-C7 -75°; S9-C10-N11-N12 66°; C10-N11-N12-H26 -80°; hydrogen bond N5-H···O3 2.06 Å", "relative_energy_kj_per_mol": 5.02}
{"conformer": "5", "shape": "C1-C2-O4-N5 177°; C2-O4-N5-C6 120°; O4-N5-C6-C7 -74°; S9-C10-N11-N12 53°; C10-N11-N12-H26 77°; hydrogen bond N5-H···O3 2.02 Å", "relative_energy_kj_per_mol": 6.36}

**CC(=O)ON[C@@H]1C[C@@H]2S[C@H](NN)CC[C@H]21**

{"conformer": "1", "shape": "C1-C2-O4-N5 179°; C2-O4-N5-C6 106°; O4-N5-C6-C7 -69°; S9-C10-N11-N12 58°; C10-N11-N12-H26 86°; C7 on C8 equatorial; N11 on C10 equatorial; C6 on C15 equatorial; hydrogen bond N5-H···O3 2.02 Å", "relative_energy_kj_per_mol": 0.00}
{"conformer": "2", "shape": "C1-C2-O4-N5 178°; C2-O4-N5-C6 -95°; O4-N5-C6-C7 -78°; S9-C10-N11-N12 -60°; C10-N11-N12-H26 -87°; C7 on C8 equatorial; N11 on C10 equatorial; C6 on C15 equatorial; hydrogen bond N5-H···O3 2.05 Å", "relative_energy_kj_per_mol": 4.77}
{"conformer": "3", "shape": "C1-C2-O4-N5 179°; C2-O4-N5-C6 97°; O4-N5-C6-C7 177°; S9-C10-N11-N12 -65°; C10-N11-N12-H26 84°; C7 on C8 equatorial; N11 on C10 equatorial; C6 on C15 equatorial; hydrogen bond N5-H···O3 2.05 Å", "relative_energy_kj_per_mol": 8.01}
{"conformer": "4", "shape": "C1-C2-O4-N5 -178°; C2-O4-N5-C6 97°; O4-N5-C6-C7 62°; S9-C10-N11-N12 162°; C10-N11-N12-H26 -90°; C7 on C8 equatorial; N11 on C10 equatorial; C6 on C15 equatorial; hydrogen bond N5-H···O3 2.05 Å", "relative_energy_kj_per_mol": 10.08}
{"conformer": "5", "shape": "C1-C2-O4-N5 -179°; C2-O4-N5-C6 98°; O4-N5-C6-C7 177°; S9-C10-N11-N12 72°; C10-N11-N12-H26 -86°; C7 on C8 equatorial; N11 on C10 equatorial; C6 on C15 equatorial; hydrogen bond N5-H···O3 2.04 Å", "relative_energy_kj_per_mol": 10.34}